Computed conformers (isolated molecules, atoms numbered as in the SMILES, hydrogens last, ±0.1 kcal/mol):

C=C[C@@H]1CC[C@H]2CCC[C@H]2C1

conformer,shape,relative energy (kcal/mol)
1,C1-C2-C3-C4 -119°; C2 on C3 equatorial; C7 on C6 equatorial; C9 on C10 axial,0.00
2,C1-C2-C3-C4 -114°,3.33
3,C1-C2-C3-C4 -5°,3.82
4,C1-C2-C3-C4 126°,3.88
5,C1-C2-C3-C4 9°,4.51

C[S@@](=O)C/C(O)=C\CCl

conformer,shape,relative energy (kcal/mol)
1,C1-S2-C4-C5 -58°; S2-C4-C5-O6 -55°; C4-C5-O6-H15 24°; C5-C7-C8-Cl9 88°; hydrogen bond O6-H···O3 1.80 Å,0.00
2,C1-S2-C4-C5 -171°; S2-C4-C5-O6 60°; C4-C5-O6-H15 -24°; C5-C7-C8-Cl9 79°; hydrogen bond O6-H···O3 1.86 Å,1.19
3,C1-S2-C4-C5 -50°; S2-C4-C5-O6 98°; C4-C5-O6-H15 180°; C5-C7-C8-Cl9 -110°,2.19
4,C1-S2-C4-C5 176°; S2-C4-C5-O6 -91°; C4-C5-O6-H15 176°; C5-C7-C8-Cl9 99°,2.79
5,C1-S2-C4-C5 67°; S2-C4-C5-O6 66°; C4-C5-O6-H15 -178°; C5-C7-C8-Cl9 110°,3.99

CS(=O)(=O)CN[C@@]1(Cl)C[C@@H]1Cl

conformer,shape,relative energy (kcal/mol)
1,C1-S2-C5-N6 -67°; S2-C5-N6-C7 174°; C5-N6-C7-Cl8 58°,0.00
2,C1-S2-C5-N6 66°; S2-C5-N6-C7 -174°; C5-N6-C7-Cl8 -63°,0.22
3,C1-S2-C5-N6 60°; S2-C5-N6-C7 111°; C5-N6-C7-Cl8 64°,0.80
4,C1-S2-C5-N6 -90°; S2-C5-N6-C7 76°; C5-N6-C7-Cl8 51°,1.43
5,C1-S2-C5-N6 -83°; S2-C5-N6-C7 118°; C5-N6-C7-Cl8 -70°,1.91

CS(=O)(=O)CN[C@@]1(Cl)C[C@H]1Cl

conformer,shape,relative energy (kcal/mol)
1,C1-S2-C5-N6 -67°; S2-C5-N6-C7 170°; C5-N6-C7-Cl8 61°,0.00
2,C1-S2-C5-N6 64°; S2-C5-N6-C7 -171°; C5-N6-C7-Cl8 -63°,1.39
3,C1-S2-C5-N6 -56°; S2-C5-N6-C7 -108°; C5-N6-C7-Cl8 -67°,1.78
4,C1-S2-C5-N6 -79°; S2-C5-N6-C7 117°; C5-N6-C7-Cl8 -73°,3.46
5,C1-S2-C5-N6 -66°; S2-C5-N6-C7 172°; C5-N6-C7-Cl8 -84°,3.83

CCOc1cscc1C(F)(F)F

conformer,shape,relative energy (kcal/mol)
1,C1-C2-O3-C4 -180°; C2-O3-C4-C5 -1°; C7-C8-C9-F10 0°,0.00
2,C1-C2-O3-C4 79°; C2-O3-C4-C5 3°; C7-C8-C9-F10 -120°,1.24

CC(=O)ON[C@@H](C(N)=O)C(=O)O

conformer,shape,relative energy (kcal/mol)
1,C1-C2-O4-N5 174°; C2-O4-N5-C6 112°; O4-N5-C6-C7 128°; N5-C6-C7-N8 167°; C6-C7-N8-H18 -13°; hydrogen bond N5-H···O9 2.00 Å; hydrogen bond N8-H···O11 1.97 Å; hydrogen bond O12-H···O3 1.93 Å,0.00
2,C1-C2-O4-N5 -179°; C2-O4-N5-C6 86°; O4-N5-C6-C7 86°; N5-C6-C7-N8 -1°; C6-C7-N8-H18 178°; hydrogen bond O12-H···O9 1.78 Å,1.25
3,C1-C2-O4-N5 179°; C2-O4-N5-C6 137°; O4-N5-C6-C7 151°; N5-C6-C7-N8 -11°; C6-C7-N8-H18 -177°; hydrogen bond N5-H···O3 2.02 Å; hydrogen bond O12-H···O9 1.74 Å,1.91
4,C1-C2-O4-N5 -178°; C2-O4-N5-C6 132°; O4-N5-C6-C7 -55°; N5-C6-C7-N8 155°; C6-C7-N8-H18 179°; hydrogen bond N5-H···O3 2.00 Å; hydrogen bond N8-H···O11 1.94 Å,2.22
5,C1-C2-O4-N5 -174°; C2-O4-N5-C6 -124°; O4-N5-C6-C7 -60°; N5-C6-C7-N8 151°; C6-C7-N8-H18 177°; hydrogen bond N8-H···O11 1.94 Å; hydrogen bond O12-H···O3 1.98 Å,2.30